Conformers (computed, isolated molecules, atoms numbered as in the SMILES, hydrogens last, ±0.004 eV)

**OB(O)CSCC(F)(F)F**

| conformer | shape | energy above the lowest (eV) |
| --- | --- | --- |
| 1 | H11-O1-B2-O3 2°; O1-B2-O3-H12 -179°; O1-B2-C4-S5 -163°; B2-C4-S5-C6 70°; C4-S5-C6-C7 85° | 0.000 |
| 2 | H11-O1-B2-O3 1°; O1-B2-O3-H12 -177°; O1-B2-C4-S5 170°; B2-C4-S5-C6 -92°; C4-S5-C6-C7 70° | 0.004 |
| 3 | H11-O1-B2-O3 1°; O1-B2-O3-H12 180°; O1-B2-C4-S5 -150°; B2-C4-S5-C6 -161°; C4-S5-C6-C7 85° | 0.022 |
| 4 | H11-O1-B2-O3 178°; O1-B2-O3-H12 180°; O1-B2-C4-S5 158°; B2-C4-S5-C6 -64°; C4-S5-C6-C7 -80° | 0.087 |
| 5 | H11-O1-B2-O3 1°; O1-B2-O3-H12 0°; O1-B2-C4-S5 -172°; B2-C4-S5-C6 177°; C4-S5-C6-C7 83° | 0.206 |

**OB(O)CSCCc1ccccc1**

| conformer | shape | energy above the lowest (eV) |
| --- | --- | --- |
| 1 | H14-O1-B2-O3 178°; O1-B2-O3-H15 1°; O1-B2-C4-S5 23°; B2-C4-S5-C6 67°; C4-S5-C6-C7 71° | 0.000 |
| 2 | H14-O1-B2-O3 -180°; O1-B2-O3-H15 180°; O1-B2-C4-S5 -14°; B2-C4-S5-C6 -71°; C4-S5-C6-C7 161° | 0.106 |
| 3 | H14-O1-B2-O3 179°; O1-B2-O3-H15 -179°; O1-B2-C4-S5 28°; B2-C4-S5-C6 -154°; C4-S5-C6-C7 -70° | 0.139 |
| 4 | H14-O1-B2-O3 4°; O1-B2-O3-H15 -1°; O1-B2-C4-S5 97°; B2-C4-S5-C6 80°; C4-S5-C6-C7 -176° | 0.260 |
| 5 | H14-O1-B2-O3 -3°; O1-B2-O3-H15 0°; O1-B2-C4-S5 -88°; B2-C4-S5-C6 -66°; C4-S5-C6-C7 99° | 0.272 |

**OB(O)CSCOC(F)(F)F**

| conformer | shape | energy above the lowest (eV) |
| --- | --- | --- |
| 1 | H12-O1-B2-O3 -1°; O1-B2-O3-H13 178°; O1-B2-C4-S5 149°; B2-C4-S5-C6 88°; C4-S5-C6-O7 -74°; hydrogen bond O3-H···O7 2.01 Å | 0.000 |
| 2 | H12-O1-B2-O3 174°; O1-B2-O3-H13 -1°; O1-B2-C4-S5 18°; B2-C4-S5-C6 81°; C4-S5-C6-O7 -67° | 0.004 |
| 3 | H12-O1-B2-O3 0°; O1-B2-O3-H13 0°; O1-B2-C4-S5 -177°; B2-C4-S5-C6 180°; C4-S5-C6-O7 68° | 0.223 |
| 4 | H12-O1-B2-O3 -5°; O1-B2-O3-H13 6°; O1-B2-C4-S5 -91°; B2-C4-S5-C6 -61°; C4-S5-C6-O7 124° | 0.289 |

**OCCCSC[C@H]1CO1**

| conformer | shape | energy above the lowest (eV) |
| --- | --- | --- |
| 1 | H10-O1-C2-C3 -39°; O1-C2-C3-C4 -59°; C2-C3-C4-S5 164°; C3-C4-S5-C6 -91°; C4-S5-C6-C7 67°; hydrogen bond O1-H···O9 2.10 Å | 0.000 |
| 2 | H10-O1-C2-C3 172°; O1-C2-C3-C4 58°; C2-C3-C4-S5 62°; C3-C4-S5-C6 -95°; C4-S5-C6-C7 -70° | 0.041 |
| 3 | H10-O1-C2-C3 60°; O1-C2-C3-C4 -80°; C2-C3-C4-S5 54°; C3-C4-S5-C6 84°; C4-S5-C6-C7 -69° | 0.072 |
| 4 | H10-O1-C2-C3 63°; O1-C2-C3-C4 -78°; C2-C3-C4-S5 58°; C3-C4-S5-C6 61°; C4-S5-C6-C7 70° | 0.077 |
| 5 | H10-O1-C2-C3 -65°; O1-C2-C3-C4 -179°; C2-C3-C4-S5 179°; C3-C4-S5-C6 64°; C4-S5-C6-C7 58° | 0.078 |

**OCCCSCc1ccc(F)cc1**

| conformer | shape | energy above the lowest (eV) |
| --- | --- | --- |
| 1 | H14-O1-C2-C3 63°; O1-C2-C3-C4 -79°; C2-C3-C4-S5 57°; C3-C4-S5-C6 65°; C4-S5-C6-C7 59° | 0.000 |
| 2 | H14-O1-C2-C3 -93°; O1-C2-C3-C4 62°; C2-C3-C4-S5 69°; C3-C4-S5-C6 -137°; C4-S5-C6-C7 63° | 0.031 |
| 3 | H14-O1-C2-C3 -57°; O1-C2-C3-C4 -64°; C2-C3-C4-S5 170°; C3-C4-S5-C6 -94°; C4-S5-C6-C7 58° | 0.047 |
| 4 | H14-O1-C2-C3 -171°; O1-C2-C3-C4 63°; C2-C3-C4-S5 64°; C3-C4-S5-C6 70°; C4-S5-C6-C7 58° | 0.050 |
| 5 | H14-O1-C2-C3 -69°; O1-C2-C3-C4 -61°; C2-C3-C4-S5 -67°; C3-C4-S5-C6 -70°; C4-S5-C6-C7 -57° | 0.074 |

**OCCCSCc1ccncc1**

| conformer | shape | energy above the lowest (eV) |
| --- | --- | --- |
| 1 | H13-O1-C2-C3 -64°; O1-C2-C3-C4 77°; C2-C3-C4-S5 -57°; C3-C4-S5-C6 -61°; C4-S5-C6-C7 -57° | 0.000 |
| 2 | H13-O1-C2-C3 -67°; O1-C2-C3-C4 -56°; C2-C3-C4-S5 -61°; C3-C4-S5-C6 96°; C4-S5-C6-C7 63° | 0.030 |
| 3 | H13-O1-C2-C3 -66°; O1-C2-C3-C4 77°; C2-C3-C4-S5 -55°; C3-C4-S5-C6 -62°; C4-S5-C6-C7 178° | 0.052 |
| 4 | H13-O1-C2-C3 67°; O1-C2-C3-C4 62°; C2-C3-C4-S5 -176°; C3-C4-S5-C6 -66°; C4-S5-C6-C7 -56° | 0.071 |
| 5 | H13-O1-C2-C3 -175°; O1-C2-C3-C4 -178°; C2-C3-C4-S5 -63°; C3-C4-S5-C6 -66°; C4-S5-C6-C7 -57° | 0.082 |